## Reaction thermochemistry, computed (isolated molecules, 298.15 K, ±0.4 to 0.7 kcal/mol)

{"reaction": "CSC1C=CC=CC1=O + Cl (hydrogen chloride) = CSC1CC(Cl)C=CC1=O", "type": "addition of hydrogen chloride to the C=C bond", "reaction_enthalpy_kcal_per_mol": -10.9, "delta_g_kcal_per_mol": -0.1}
{"reaction": "CSC1C=CC=CC1=O + C#N (hydrogen cyanide) = CSC1C=CC=CC1(O)C#N", "type": "addition of hydrogen cyanide to the carbonyl group", "reaction_enthalpy_kcal_per_mol": -5.9, "delta_g_kcal_per_mol": 5.8}
{"reaction": "CSC1C=CC=CC1=O + BrBr (bromine) = CSC1C=CC(Br)C(Br)C1=O", "type": "addition of bromine to the C=C bond", "reaction_enthalpy_kcal_per_mol": -19.0, "delta_g_kcal_per_mol": -7.5}
{"reaction": "CSC1C=CC=CC1=O + ClCl (chlorine) = O=C1C=CC=CC1SCCl + Cl (hydrogen chloride)", "type": "chlorination of a saturated carbon", "reaction_enthalpy_kcal_per_mol": -27.6, "delta_g_kcal_per_mol": -26.8}
{"reaction": "COC(CC#N)=NCO + ClCl (chlorine) = COC(=NCO)C(Cl)C#N + Cl (hydrogen chloride)", "type": "chlorination of a saturated carbon", "reaction_enthalpy_kcal_per_mol": -20.5, "delta_g_kcal_per_mol": -19.9}
{"reaction": "COC(CC#N)=NCO + [H][H] (hydrogen) = COC(CC#N)NCO", "type": "hydrogenation of the C=N bond", "reaction_enthalpy_kcal_per_mol": -18.5, "delta_g_kcal_per_mol": -9.7}
{"reaction": "COC(CC#N)=NCO + C (methane) = CCC#N + COC=NCO", "type": "exchange of groups with methane", "reaction_enthalpy_kcal_per_mol": 3.0, "delta_g_kcal_per_mol": 0.6}
{"reaction": "COC(CC#N)=NCO + O (water) = COC(CC(N)=O)=NCO", "type": "addition of water to the C≡N bond", "reaction_enthalpy_kcal_per_mol": -22.2, "delta_g_kcal_per_mol": -9.9}
{"reaction": "NCC1CCC1N + C (methane) = CC1CCC1N + CN (methylamine)", "type": "exchange of groups with methane", "reaction_enthalpy_kcal_per_mol": 5.2, "delta_g_kcal_per_mol": 3.0}
{"reaction": "NCC1CCC1N + [H][H] (hydrogen) = NCCCCCN", "type": "opening of the four-membered ring with hydrogen", "reaction_enthalpy_kcal_per_mol": -28.3, "delta_g_kcal_per_mol": -21.6}
{"reaction": "NCC1CCC1N + ClCl (chlorine) = NCC1C(N)CC1Cl + Cl (hydrogen chloride)", "type": "chlorination of a saturated carbon", "reaction_enthalpy_kcal_per_mol": -31.8, "delta_g_kcal_per_mol": -31.6}
{"reaction": "NCC1CCC1N + ClCl (chlorine) = NCC1CC(Cl)C1N + Cl (hydrogen chloride)", "type": "chlorination of a saturated carbon", "reaction_enthalpy_kcal_per_mol": -32.5, "delta_g_kcal_per_mol": -32.3}
{"reaction": "CSCOC(F)(F)F + OO (hydrogen peroxide) = CS(=O)COC(F)(F)F + O (water)", "type": "oxidation of the sulfur atom with hydrogen peroxide", "reaction_enthalpy_kcal_per_mol": -48.4, "delta_g_kcal_per_mol": -46.9}
{"reaction": "CSCOC(F)(F)F + ClCl (chlorine) = FC(F)(F)OCSCCl + Cl (hydrogen chloride)", "type": "chlorination of a saturated carbon", "reaction_enthalpy_kcal_per_mol": -26.7, "delta_g_kcal_per_mol": -25.6}
{"reaction": "CSCOC(F)(F)F + ClCl (chlorine) = CSC(Cl)OC(F)(F)F + Cl (hydrogen chloride)", "type": "chlorination of a saturated carbon", "reaction_enthalpy_kcal_per_mol": -26.1, "delta_g_kcal_per_mol": -25.4}
{"reaction": "CC(=N)Br + [H][H] (hydrogen) = CC(N)Br", "type": "hydrogenation of the C=N bond", "reaction_enthalpy_kcal_per_mol": -22.9, "delta_g_kcal_per_mol": -14.0}
{"reaction": "CC(=N)Br + Cl (hydrogen chloride) = CC(=N)Cl + Br (hydrogen bromide)", "type": "exchange of bromine for chlorine", "reaction_enthalpy_kcal_per_mol": 1.0, "delta_g_kcal_per_mol": 1.0}
{"reaction": "CC(=N)Br + ClCl (chlorine) = N=C(Br)CCl + Cl (hydrogen chloride)", "type": "chlorination of a saturated carbon", "reaction_enthalpy_kcal_per_mol": -23.2, "delta_g_kcal_per_mol": -22.8}
{"reaction": "CC(=N)Br + C (methane) = CC (ethane) + N=CBr", "type": "exchange of groups with methane", "reaction_enthalpy_kcal_per_mol": 9.7, "delta_g_kcal_per_mol": 9.1}
{"reaction": "CS(=O)(=O)CC=NCN + [H][H] (hydrogen) = CS(=O)(=O)CCNCN", "type": "hydrogenation of the C=N bond", "reaction_enthalpy_kcal_per_mol": -21.1, "delta_g_kcal_per_mol": -12.0}
{"reaction": "CS(=O)(=O)CC=NCN + ClCl (chlorine) = CS(=O)(=O)CC=NC(N)Cl + Cl (hydrogen chloride)", "type": "chlorination of a saturated carbon", "reaction_enthalpy_kcal_per_mol": -34.1, "delta_g_kcal_per_mol": -33.1}
{"reaction": "CS(=O)(=O)CC=NCN + C (methane) = C=NCN + CCS(C)(=O)=O", "type": "exchange of groups with methane", "reaction_enthalpy_kcal_per_mol": 7.2, "delta_g_kcal_per_mol": 5.3}
{"reaction": "CS(=O)(=O)CC=NCN + C (methane) = CC=NCN + CS(C)(=O)=O (dimethyl sulfone)", "type": "exchange of groups with methane", "reaction_enthalpy_kcal_per_mol": 2.1, "delta_g_kcal_per_mol": 0.4}
{"reaction": "COC1CC(SC)CO1 + ClCl (chlorine) = COC1(Cl)CC(SC)CO1 + Cl (hydrogen chloride)", "type": "chlorination of a saturated carbon", "reaction_enthalpy_kcal_per_mol": -33.8, "delta_g_kcal_per_mol": -32.7}
{"reaction": "COC1CC(SC)CO1 + ClCl (chlorine) = COC1CC(SC)C(Cl)O1 + Cl (hydrogen chloride)", "type": "chlorination of a saturated carbon", "reaction_enthalpy_kcal_per_mol": -32.9, "delta_g_kcal_per_mol": -31.5}
{"reaction": "COC1CC(SC)CO1 + OO (hydrogen peroxide) = COC1CC(S(C)=O)CO1 + O (water)", "type": "oxidation of the sulfur atom with hydrogen peroxide", "reaction_enthalpy_kcal_per_mol": -53.1, "delta_g_kcal_per_mol": -51.2}
{"reaction": "CSc1cccnc1N + O[N+](=O)[O-] (nitric acid) = CSc1cc([N+](=O)[O-])cnc1N + O (water)", "type": "nitration of the aromatic ring with nitric acid", "reaction_enthalpy_kcal_per_mol": -30.0, "delta_g_kcal_per_mol": -28.8}
{"reaction": "CSc1cccnc1N + OO (hydrogen peroxide) = CS(=O)c1cccnc1N + O (water)", "type": "oxidation of the sulfur atom with hydrogen peroxide", "reaction_enthalpy_kcal_per_mol": -52.1, "delta_g_kcal_per_mol": -50.1}
{"reaction": "CSc1cccnc1N + O[N+](=O)[O-] (nitric acid) = CSc1ccc([N+](=O)[O-])nc1N + O (water)", "type": "nitration of the aromatic ring with nitric acid", "reaction_enthalpy_kcal_per_mol": -29.2, "delta_g_kcal_per_mol": -27.9}
{"reaction": "CSc1cccnc1N + ClCl (chlorine) = Nc1ncccc1SCCl + Cl (hydrogen chloride)", "type": "chlorination of a saturated carbon", "reaction_enthalpy_kcal_per_mol": -27.0, "delta_g_kcal_per_mol": -26.3}